Geometry, calculated (gas phase, Å, at the energy minimum)

26
C10H14O2
C -0.0257 0.8269 -1.4336
H -3.1666 -1.9013 -0.9901
H 0.8707 0.2655 -1.7154
H 1.9072 -1.5762 0.8026
H 0.1014 -0.0454 0.9389
C -1.1784 -0.1059 -1.2482
C -2.2263 -2.3358 -1.3100
H -1.2203 -4.1070 -1.8625
H -0.1580 -1.8596 -1.7746
C 2.5861 -0.7444 0.6622
C 0.2387 3.1370 2.0202
H 0.5385 3.7590 2.8534
H 2.8179 1.3391 0.4966
H 0.9930 1.2924 2.9482
O 0.2192 1.6202 -0.2794
H -2.1126 0.3393 -0.9214
C -2.1478 -3.6513 -1.5416
C 2.1369 0.5089 0.6495
H -3.0036 -4.2971 -1.4164
C 0.5011 1.7013 2.0714
C 0.6915 0.8717 0.8265
O -0.8068 2.2017 2.3153
H 0.1532 3.6121 1.0538
C -1.1039 -1.4259 -1.4619
H -0.2405 1.5473 -2.2221
H 3.6350 -0.9727 0.5385

Structure: C=C/C=C/CO[C@@H](C=C)[C@H]1CO1